**Enthalpies of homolysis (calculated, gas phase, 298.15 K, some bonds left out, from a machine-learned potential, ±0.5 kcal/mol)**

N#Cc1cc(C(=O)O)no1:

bond  radicals formed                             enthalpy of homolysis (kcal/mol)
C-C   N#Cc1c[c]no1 + O=[C]O                       106.7
C-O   N#Cc1cc([C]=O)no1 + hydroxyl radical, [OH]  110.3
O-H   N#Cc1cc(C([O])=O)no1 + hydrogen atom, [H]   112.6
C-H   N#Cc1[c]c(C(=O)O)no1 + hydrogen atom, [H]   124.2
C-C   [C]#N + O=C(O)c1c[c]on1                     133.8

N#Cc1cc(C(N)=O)on1:

bond  radicals formed                             enthalpy of homolysis (kcal/mol)
C-N   N#Cc1cc([C]=O)on1 + amino radical, [NH2]    104.0
C-C   N#Cc1c[c]on1 + N[C]=O                       107.4
N-H   N#Cc1cc(C([NH])=O)on1 + hydrogen atom, [H]  115.6
C-H   N#Cc1[c]c(C(N)=O)on1 + hydrogen atom, [H]   124.4
C-C   [C]#N + NC(=O)c1c[c]no1                     132.3

N#Cc1cc(C2CC2)on1:

bond  radicals formed                            enthalpy of homolysis (kcal/mol)
C-H   N#Cc1cc([C]2CC2)on1 + hydrogen atom, [H]   98.6
C-H   N#Cc1cc(C2[CH]C2)on1 + hydrogen atom, [H]  109.0
C-H   N#Cc1[c]c(C2CC2)on1 + hydrogen atom, [H]   122.5
C-C   N#Cc1c[c]on1 + [CH]1CC1                    122.8
C-C   [C]#N + [c]1cc(C2CC2)on1                   132.2

N#Cc1cc(CF)on1:

bond  radicals formed                         enthalpy of homolysis (kcal/mol)
C-H   N#Cc1cc([CH]F)on1 + hydrogen atom, [H]  88.5
C-F   [CH2]c1cc(C#N)no1 + fluorine atom, [F]  96.0
C-C   N#Cc1c[c]on1 + [CH2]F                   110.5
C-H   N#Cc1[c]c(CF)on1 + hydrogen atom, [H]   124.0
C-C   [C]#N + FCc1c[c]no1                     132.4

N#Cc1cc(CN)no1:

bond  radicals formed                           enthalpy of homolysis (kcal/mol)
C-N   [CH2]c1cc(C#N)on1 + amino radical, [NH2]  77.1
C-H   N#Cc1cc([CH]N)no1 + hydrogen atom, [H]    83.3
N-H   N#Cc1cc(C[NH])no1 + hydrogen atom, [H]    100.9
C-C   N#Cc1c[c]no1 + [CH2]N                     103.2
C-H   N#Cc1[c]c(CN)no1 + hydrogen atom, [H]     122.9
C-C   [C]#N + NCc1c[c]on1                       134.4

N#Cc1cc(CN)on1:

bond  radicals formed                           enthalpy of homolysis (kcal/mol)
C-N   [CH2]c1cc(C#N)no1 + amino radical, [NH2]  73.3
C-H   N#Cc1cc([CH]N)on1 + hydrogen atom, [H]    80.2
N-H   N#Cc1cc(C[NH])on1 + hydrogen atom, [H]    100.7
C-C   N#Cc1c[c]on1 + [CH2]N                     105.6
C-H   N#Cc1[c]c(CN)on1 + hydrogen atom, [H]     122.9
C-C   [C]#N + NCc1c[c]no1                       132.9

N#Cc1cc(O)on1:

bond  radicals formed                        enthalpy of homolysis (kcal/mol)
O-H   N#Cc1cc([O])on1 + hydrogen atom, [H]   80.7
C-O   N#Cc1c[c]on1 + hydroxyl radical, [OH]  119.9
C-H   N#Cc1[c]c(O)on1 + hydrogen atom, [H]   124.3
C-C   [C]#N + Oc1c[c]no1                     131.9

N#Cc1cc(S)on1:

bond  radicals formed                        enthalpy of homolysis (kcal/mol)
S-H   N#Cc1cc([S])on1 + hydrogen atom, [H]   80.0
C-S   N#Cc1c[c]on1 + sulfanyl radical, [SH]  94.1